A distorted molecule, computed positions (Å), displacements from the relaxed shape (Å), forces (kJ/mol/Å, ±0.9) and work on the way back, half of force times distance (kJ/mol). Atoms in the order of the SMILES, hydrogens last

C/C(C#N)=C\c1ccc(F)cc1

20
positions, displacements, forces, work
C 1.527 -0.360 -1.919 0.038 -0.008 -0.006 -226.9 29.7 55.0 4.6
C 1.260 1.042 -1.403 -0.016 0.002 -0.010 41.9 -58.6 56.2 0.7
C 1.999 2.068 -2.042 0.013 -0.017 0.037 258.4 456.0 -357.5 8.8
N 2.559 2.937 -2.696 -0.013 0.034 -0.041 -241.6 -398.3 306.7 11.5
C 0.504 1.389 -0.346 0.014 0.013 0.013 -56.4 -17.7 -20.7 0.6
C -0.313 0.431 0.439 -0.020 0.031 0.004 111.6 -64.2 107.2 1.9
C 0.260 -0.191 1.582 -0.002 0.006 0.015 -69.4 -50.7 38.5 -0.2
C -0.485 -1.126 2.365 -0.014 -0.024 0.038 4.0 197.1 -259.6 7.3
C -1.767 -1.388 1.911 -0.002 0.008 -0.025 52.5 -103.3 183.6 2.8
F -2.468 -2.279 2.654 0.011 -0.012 -0.011 -16.9 18.5 -35.8 0.0
C -2.332 -0.814 0.823 0.015 0.009 0.002 -194.2 -44.8 -64.9 1.7
C -1.605 0.087 0.094 -0.004 0.006 0.021 17.8 62.2 -76.4 0.7
H 1.175 -0.421 -2.937 -0.006 -0.005 0.019 -1.7 5.3 -46.8 0.5
H 0.883 -1.068 -1.352 -0.035 0.001 -0.022 84.8 27.9 -18.8 1.3
H 2.558 -0.589 -1.927 0.013 0.026 -0.059 98.9 -36.3 28.9 0.7
H 0.397 2.438 -0.088 -0.024 0.016 -0.007 18.9 -2.6 -3.9 0.2
H 1.281 0.039 1.874 0.006 -0.006 0.018 -16.4 4.3 -8.7 0.1
H -0.116 -1.580 3.229 -0.062 -0.006 0.025 54.9 -59.4 104.6 0.2
H -3.370 -1.081 0.530 -0.009 0.000 -0.021 91.1 19.4 29.2 0.7
H -2.045 0.520 -0.787 -0.004 -0.020 0.015 -11.2 15.4 -16.6 0.3

Sum of the work: 44.3 kJ/mol. Energy above the relaxed shape: 45.7 kJ/mol